## Calculated electron affinities of radicals (gas phase, 298.15 K, ±2 kJ/mol)

| radical | anion | electron affinity (kJ/mol) |
| --- | --- | --- |
| [CH2]C(=O)NC1CCCC1Cl | [CH2-]C(=O)NC1CCCC1Cl | 171 |
| CC(=O)[N]C1CCCC1Cl | CC(=O)[N-]C1CCCC1Cl | 293 |
| NCC([O])C(O)CCF | NCC([O-])C(O)CCF | 284 |
| NCC(O)C([O])CCF | NCC(O)C([O-])CCF | 283 |
| N#Cc1cccc(CCC[NH])c1 | N#Cc1cccc(CCC[NH-])c1 | 129 |
| COC([O])(CCl)N(C)C | COC([O-])(CCl)N(C)C | 273 |
| [CH2]C(=O)Nc1cc(C2CC2)on1 | [CH2-]C(=O)Nc1cc(C2CC2)on1 | 197 |
| CC(=O)[N]c1cc(C2CC2)on1 | CC(=O)[N-]c1cc(C2CC2)on1 | 292 |
| [C]#Cc1cccc(OCC(F)(F)F)c1 | [C-]#Cc1cccc(OCC(F)(F)F)c1 | 330 |
| CN(C)c1cocc1C([O])=O | CN(C)c1cocc1C(=O)[O-] | 352 |
| CC(C)COC(=O)[C](O)CO | CC(C)COC(=O)[C-](O)CO | 153 |
| CC(C)COC(=O)C([O])CO | CC(C)COC(=O)C([O-])CO | 278 |
| CC(C)COC(=O)C(O)C[O] | CC(C)COC(=O)C(O)C[O-] | 260 |
| O=[N+]([O-])C[N]S(=O)(=O)c1cccc(CO)c1 | O=[N+]([O-])C[N-]S(=O)(=O)c1cccc(CO)c1 | 403 |
| [O]Cc1cccc(S(=O)(=O)NC[N+](=O)[O-])c1 | O=[N+]([O-])CNS(=O)(=O)c1cccc(C[O-])c1 | 253 |
| C=C[C](N)C(=O)OCO | C=C[C-](N)C(=O)OCO | 168 |
| C=CC([NH])C(=O)OCO | C=CC([NH-])C(=O)OCO | 148 |
| COCCCCCC[NH] | COCCCCCC[NH-] | 73 |
| COP(=O)(OC)OCC=C[CH]C=O | COP(=O)(OC)OCC=C[CH-]C=O | 227 |